Distorted molecules, calculated positions (Å) and forces (eV/Å, ±0.009). Atoms in the order of the SMILES, hydrogens last

**O=NCCCC(=O)O**

Energy above the relaxed shape: 1.061 eV

| atom | x (Å) | y (Å) | z (Å) | Fx (eV/Å) | Fy (eV/Å) | Fz (eV/Å) |
| --- | --- | --- | --- | --- | --- | --- |
| O1 | 0.645 | 0.041 | -2.727 | -2.537 | -0.462 | 1.260 |
| N2 | -0.522 | -0.076 | -2.279 | 2.365 | 0.639 | -1.810 |
| C3 | -0.677 | -0.980 | -1.157 | 2.974 | -1.775 | -0.046 |
| C4 | -1.204 | -0.204 | -0.054 | -0.022 | 3.270 | 4.001 |
| C5 | -0.124 | 0.955 | 0.555 | -1.778 | -3.584 | -1.325 |
| C6 | 0.991 | 0.272 | 1.274 | -2.158 | -3.122 | -0.838 |
| O7 | 1.143 | -0.891 | 1.574 | -1.153 | -0.641 | 0.054 |
| O8 | 1.920 | 1.078 | 1.455 | 4.915 | 3.863 | 1.770 |
| H9 | 0.329 | -1.467 | -0.842 | -1.543 | 0.667 | -0.767 |
| H10 | -1.376 | -1.748 | -1.458 | -0.206 | -0.188 | -0.207 |
| H11 | -2.053 | 0.441 | -0.360 | 0.148 | -0.794 | 0.199 |
| H12 | -1.448 | -0.835 | 0.866 | 0.092 | 0.736 | -1.487 |
| H13 | 0.328 | 1.489 | -0.249 | 0.166 | 0.558 | -0.599 |
| H14 | -0.634 | 1.626 | 1.200 | -0.474 | 0.506 | 0.507 |
| H15 | 2.639 | 0.643 | 1.980 | -0.791 | 0.326 | -0.713 |

**CC(=O)C1=C[C@@H](CC(=O)O)C1**

Energy above the relaxed shape: 7.959 eV

| atom | x (Å) | y (Å) | z (Å) | Fx (eV/Å) | Fy (eV/Å) | Fz (eV/Å) |
| --- | --- | --- | --- | --- | --- | --- |
| C1 | -3.307 | -0.783 | 0.667 | 4.379 | 2.563 | -4.040 |
| C2 | -1.877 | -1.245 | 1.210 | -4.244 | -3.502 | 0.470 |
| O3 | -1.909 | -2.158 | 2.145 | 1.466 | 4.150 | -3.642 |
| C4 | -0.736 | -0.771 | 0.382 | -1.807 | -7.979 | 9.259 |
| C5 | -0.401 | -0.180 | -0.652 | -0.708 | 5.901 | -4.026 |
| C6 | 1.038 | -0.325 | -0.270 | 1.427 | -3.310 | -6.199 |
| C7 | 1.918 | 0.803 | -0.014 | -6.743 | 5.489 | -1.959 |
| C8 | 2.200 | 1.858 | -1.355 | -14.594 | -13.980 | -3.649 |
| O9 | 1.206 | 1.889 | -2.167 | 2.812 | -1.573 | -0.438 |
| O10 | 2.606 | 2.836 | -0.997 | 10.079 | 15.579 | 5.291 |
| C11 | 0.625 | -1.446 | 0.760 | -0.239 | 10.054 | 2.880 |
| H12 | -3.553 | -1.053 | -0.561 | 0.987 | 0.887 | 3.699 |
| H13 | -4.038 | -1.062 | 1.268 | -3.260 | -1.883 | 2.497 |
| H14 | -3.223 | 0.344 | 0.851 | -0.406 | -1.119 | -1.002 |
| H15 | -1.132 | 0.466 | -1.198 | 1.493 | -0.360 | -0.241 |
| H16 | 1.431 | -0.836 | -1.232 | 0.398 | 0.579 | 1.332 |
| H17 | 1.598 | 1.559 | 0.777 | 0.290 | -1.088 | -0.987 |
| H18 | 2.792 | 0.559 | 0.092 | 9.249 | -3.198 | 2.322 |
| H19 | 2.622 | 3.566 | -1.662 | -0.543 | -0.620 | 0.464 |
| H20 | 0.744 | -2.411 | 0.669 | 0.882 | -4.734 | -0.811 |
| H21 | 1.033 | -0.944 | 1.745 | -0.920 | -1.858 | -1.218 |

**C[Si](C)(C)[C@@H]1N[C@@H]1CC(=O)O**

Energy above the relaxed shape: 0.221 eV

| atom | x (Å) | y (Å) | z (Å) | Fx (eV/Å) | Fy (eV/Å) | Fz (eV/Å) |
| --- | --- | --- | --- | --- | --- | --- |
| C1 | 1.892 | 0.889 | -0.100 | 0.002 | -0.011 | 0.005 |
| Si2 | 1.006 | -0.682 | 0.371 | 0.081 | -0.024 | -0.110 |
| C3 | 0.569 | -0.671 | 2.185 | -0.067 | 0.008 | -0.029 |
| C4 | 2.094 | -2.151 | -0.020 | 0.037 | 0.015 | 0.004 |
| C5 | -0.565 | -0.963 | -0.619 | -0.236 | -0.197 | -0.815 |
| N6 | -0.553 | -0.703 | -2.125 | 2.184 | 4.258 | 3.437 |
| C7 | -1.501 | 0.018 | -1.234 | 0.152 | -0.711 | -0.545 |
| C8 | -1.346 | 1.513 | -1.081 | 0.096 | -0.102 | -0.193 |
| C9 | -1.829 | 1.953 | 0.271 | -0.054 | -0.060 | -0.031 |
| O10 | -1.136 | 2.329 | 1.180 | 0.038 | 0.015 | 0.034 |
| O11 | -3.171 | 1.846 | 0.383 | 0.033 | -0.007 | -0.050 |
| H12 | 1.375 | 1.768 | 0.282 | -0.001 | 0.013 | 0.005 |
| H13 | 2.896 | 0.878 | 0.329 | 0.002 | 0.000 | -0.001 |
| H14 | 1.992 | 0.974 | -1.182 | -0.003 | 0.000 | -0.003 |
| H15 | -0.045 | 0.198 | 2.428 | 0.007 | -0.012 | 0.001 |
| H16 | 1.470 | -0.627 | 2.798 | 0.017 | 0.000 | 0.000 |
| H17 | 0.019 | -1.571 | 2.469 | 0.007 | 0.012 | -0.002 |
| H18 | 1.604 | -3.090 | 0.241 | -0.008 | -0.016 | 0.005 |
| H19 | 2.332 | -2.179 | -1.084 | -0.009 | 0.002 | 0.009 |
| H20 | 3.034 | -2.101 | 0.533 | -0.014 | -0.003 | -0.005 |
| H21 | -1.055 | -1.906 | -0.381 | -0.027 | 0.046 | 0.156 |
| H22 | -0.964 | -1.385 | -2.610 | -2.224 | -3.340 | -2.053 |
| H23 | -2.530 | -0.313 | -1.324 | -0.027 | 0.056 | 0.143 |
| H24 | -1.930 | 2.017 | -1.851 | -0.003 | 0.013 | 0.002 |
| H25 | -0.304 | 1.789 | -1.185 | 0.028 | 0.031 | -0.004 |
| H26 | -3.389 | 2.112 | 1.284 | -0.014 | 0.015 | 0.040 |